# Conformers of C=C/C=C(\C(=O)CN)C(F)(F)F, calculated (isolated molecules, atoms numbered as in the SMILES, hydrogens last, machine-learned potential, ±0.1 kcal/mol)

| conformer | shape | energy above the lowest (kcal/mol) |
| --- | --- | --- |
| 1 | C1-C2-C3-C4 180°; C3-C4-C5-O6 28°; C4-C5-C7-N8 -179°; C5-C7-N8-H19 64°; C3-C4-C9-F10 -10° | 0.00 |
| 2 | C1-C2-C3-C4 -180°; C3-C4-C5-O6 -31°; C4-C5-C7-N8 -170°; C5-C7-N8-H19 -147°; C3-C4-C9-F10 9° | 0.88 |
| 3 | C1-C2-C3-C4 179°; C3-C4-C5-O6 32°; C4-C5-C7-N8 70°; C5-C7-N8-H19 55°; C3-C4-C9-F10 -13° | 1.59 |
| 4 | C1-C2-C3-C4 179°; C3-C4-C5-O6 34°; C4-C5-C7-N8 69°; C5-C7-N8-H19 83°; C3-C4-C9-F10 -133° | 2.84 |